# Vibrations (calculated, isolated molecules, harmonic)

## C=C[C@@]1(Cl)O[C@]1(B(O)O)C(F)(F)F, C5H5BClF3O3

Vibrational wavenumbers, cm⁻¹: 51, 57, 82, 112, 129, 134, 156, 237, 257, 291, 312, 320, 374, 444, 467, 519, 529, 551, 584, 602, 612, 640, 671, 742, 780, 905, 968, 970, 980, 1008, 1025, 1036, 1056, 1126, 1184, 1230, 1312, 1325, 1375, 1422, 1459, 1498, 1690, 3161, 3194, 3259, 3852, 3884
Zero-point energy: 3.011 eV
Entropy at 298.15 K (vibrations below 60 cm^-1 counted as 60): 474.7 J/(mol K)
Rotational constants (GHz): 0.822, 0.753, 0.486

## N#C[C@@H]1[C@H]2C=CC=C[C@@H]12, C8H7N

Vibrational wavenumbers, cm⁻¹: 128, 134, 237, 264, 403, 484, 498, 547, 610, 620, 677, 777, 784, 876, 929, 958, 964, 979, 987, 1014, 1049, 1072, 1081, 1121, 1183, 1205, 1225, 1300, 1363, 1430, 1432, 1470, 1610, 1683, 2288, 3179, 3184, 3186, 3189, 3195, 3202, 3210
Zero-point energy: 3.454 eV
Entropy at 298.15 K (vibrations below 60 cm^-1 counted as 60): 351.0 J/(mol K)
Rotational constants (GHz): 4.308, 1.163, 0.998

## N#C[C@H]1[C@H]2C=CC=C[C@@H]12, C8H7N

Vibrational wavenumbers, cm⁻¹: 115, 130, 248, 296, 404, 478, 545, 571, 595, 671, 744, 759, 777, 809, 863, 925, 954, 979, 986, 1002, 1021, 1070, 1071, 1131, 1190, 1206, 1215, 1364, 1375, 1401, 1436, 1468, 1614, 1687, 2293, 3175, 3181, 3187, 3192, 3202, 3204, 3212
Zero-point energy: 3.456 eV
Entropy at 298.15 K (vibrations below 60 cm^-1 counted as 60): 348.9 J/(mol K)
Rotational constants (GHz): 2.405, 1.776, 1.652

## C#CC[C@@H]1C(=O)OC[C@@H]1C(C)C, C10H14O2

Vibrational wavenumbers, cm⁻¹: 59, 82, 104, 127, 178, 199, 230, 235, 265, 291, 304, 342, 373, 401, 478, 514, 589, 611, 647, 656, 723, 748, 782, 858, 914, 925, 938, 964, 979, 991, 1002, 1054, 1085, 1136, 1146, 1165, 1183, 1216, 1237, 1254, 1257, 1300, 1330, 1357, 1377, 1391, 1398, 1404, 1416, 1435, 1484, 1494, 1505, 1514, 1516, 1532, 1842, 2177, 3026, 3030, 3036, 3040, 3060, 3067, 3078, 3102, 3108, 3111, 3114, 3116, 3133, 3462
Zero-point energy: 6.026 eV
Entropy at 298.15 K (vibrations below 60 cm^-1 counted as 60): 451.6 J/(mol K)
Rotational constants (GHz): 1.059, 0.894, 0.606

## CCc1ccc(-c2ccc(F)cc2)s1, C12H11FS

Vibrational wavenumbers, cm⁻¹: 30, 45, 55, 96, 122, 206, 212, 261, 291, 342, 366, 419, 421, 439, 515, 533, 574, 593, 635, 643, 680, 726, 755, 792, 815, 827, 831, 851, 889, 954, 959, 975, 982, 1033, 1053, 1084, 1097, 1115, 1179, 1199, 1232, 1267, 1273, 1303, 1311, 1326, 1352, 1379, 1417, 1442, 1490, 1505, 1509, 1519, 1557, 1596, 1636, 1658, 3039, 3042, 3082, 3120, 3125, 3185, 3194, 3202, 3216, 3217, 3218
Zero-point energy: 5.332 eV
Entropy at 298.15 K (vibrations below 60 cm^-1 counted as 60): 469.5 J/(mol K)
Rotational constants (GHz): 2.137, 0.262, 0.242

## c1ccc2c(SCCN[C@@H]3CN[C@H]4C[C@H]43)nccc2c1, C16H19N3S

Vibrational wavenumbers, cm⁻¹: 2, 27, 36, 49, 90, 110, 141, 170, 178, 213, 240, 257, 277, 297, 374, 403, 416, 418, 440, 445, 470, 520, 541, 548, 561, 660, 684, 688, 701, 727, 755, 764, 797, 802, 806, 813, 829, 847, 855, 859, 882, 907, 930, 958, 971, 973, 979, 992, 1003, 1008, 1032, 1040, 1043, 1056, 1062, 1087, 1091, 1111, 1121, 1156, 1160, 1170, 1178, 1200, 1206, 1222, 1246, 1252, 1258, 1289, 1302, 1316, 1324, 1336, 1352, 1370, 1392, 1397, 1402, 1406, 1452, 1453, 1467, 1485, 1499, 1503, 1511, 1528, 1538, 1597, 1629, 1667, 2930, 2955, 3066, 3067, 3073, 3111, 3132, 3145, 3179, 3180, 3190, 3197, 3200, 3201, 3207, 3210, 3233, 3494, 3510
Zero-point energy: 8.902 eV
Entropy at 298.15 K (vibrations below 60 cm^-1 counted as 60): 553.5 J/(mol K)
Rotational constants (GHz): 0.458, 0.219, 0.193